Bonds broken and formed (calculated, gas phase, 298.15 K, bond dissociation enthalpies in kJ/mol, ±2 kJ/mol)

N#CCSC(=O)CF + O -> OCF + N#CCSC=O: ΔH 38.2 kJ/mol
  broken: C-C in N#CCSC(=O)CF 347.2, O-H in O 496.4
  formed: C-O in OCF 431.5, C-H in N#CCSC=O 373.9

CC(C)(C)N1C=CCC1 + ClCl -> CCl + CC(C)(Cl)N1C=CCC1: ΔH -114.2 kJ/mol
  broken: C-C in CC(C)(C)N1C=CCC1 336.3, Cl-Cl in ClCl 242.0
  formed: C-Cl in CCl 349.7, C-Cl in CC(C)(Cl)N1C=CCC1 342.8

CC(=O)C1CCN=N1 + S -> CS + O=CC1CCN=N1: ΔH 53.6 kJ/mol
  broken: C-C in CC(=O)C1CCN=N1 364.4, S-H in S 380.5
  formed: C-S in CS 311.1, C-H in O=CC1CCN=N1 380.2

C#CCCC(=C)O + C -> C#CC(C)CC(=C)O + [H][H]: ΔH 48.0 kJ/mol
  broken: C-H in C#CCCC(=C)O 375.0, C-H in C 438.0
  formed: C-C in C#CC(C)CC(=C)O 329.6, H-H in [H][H] 435.4